# Heats of reaction (calculated, gas phase, 298.15 K, ±0.7 kcal/mol)

reaction	type	heat of reaction (kcal/mol)	ΔG (kcal/mol)	log10 K
Oc1ccc2c(Cc3ccccc3)c[nH]c2c1 + chlorine, ClCl -> Oc1ccc2c(Cc3ccc(Cl)cc3)c[nH]c2c1 + hydrogen chloride, Cl	chlorination of the aromatic ring	-29.7	-28.9	21.2
Oc1ccc2c(F)c[nH]c2c1 + nitric acid, O[N+](=O)[O-] -> O=[N+]([O-])c1c(O)ccc2c(F)c[nH]c12 + water, O	nitration of the aromatic ring with nitric acid	-37.2	-34.5	25.3
Oc1ccc2c(S)c[nH]c2c1 + chlorine, ClCl -> Oc1cc(Cl)c2c(S)c[nH]c2c1 + hydrogen chloride, Cl	chlorination of the aromatic ring	-27.4	-26.9	19.7
Oc1ccc2cc[nH]c2c1 + chlorine, ClCl -> Oc1ccc2cc(Cl)[nH]c2c1 + hydrogen chloride, Cl	chlorination of the aromatic ring	-27.6	-27.3	20.0
Sc1c[nH]c2cc(C3CC3)ccc12 + chlorine, ClCl -> Sc1c[nH]c2cc(C3CC3Cl)ccc12 + hydrogen chloride, Cl	chlorination of a saturated carbon	-28.1	-27.8	20.3
Sc1c[nH]c2cc(Cc3ccccc3)ccc12 + nitric acid, O[N+](=O)[O-] -> O=[N+]([O-])c1ccc(Cc2ccc3c(S)c[nH]c3c2)cc1 + water, O	nitration of the aromatic ring with nitric acid	-31.1	-29.4	21.5
Sc1c[nH]c2cc(Cl)ccc12 + chlorine, ClCl -> Sc1c(Cl)[nH]c2cc(Cl)ccc12 + hydrogen chloride, Cl	chlorination of the aromatic ring	-26.1	-26.6	19.5
Sc1ccc2c(-c3ccccc3)c[nH]c2c1 + nitric acid, O[N+](=O)[O-] -> O=[N+]([O-])c1cccc(-c2c[nH]c3cc(S)ccc23)c1 + water, O	nitration of the aromatic ring with nitric acid	-31.0	-29.2	21.4
Sc1ccc2c(Br)c[nH]c2c1 + hydrogen chloride, Cl -> Sc1ccc2c(Cl)c[nH]c2c1 + hydrogen bromide, Br	exchange of bromine for chlorine	1.7	1.6	-1.2
Sc1ccc2c(C3CC3)c[nH]c2c1 + hydrogen, [H][H] -> CCCc1c[nH]c2cc(S)ccc12	opening of the three-membered ring with hydrogen	-36.2	-28.3	20.7
Sc1ccc2c(Cl)c[nH]c2c1 + chlorine, ClCl -> Sc1cc2[nH]cc(Cl)c2cc1Cl + hydrogen chloride, Cl	chlorination of the aromatic ring	-28.5	-28.1	20.6
c1cc2ccc(C3CC3)cc2[nH]1 + hydrogen, [H][H] -> CC(C)c1ccc2cc[nH]c2c1	opening of the three-membered ring with hydrogen	-36.7	-28.8	21.1